Relaxed molecules: calculated positions (Å); atoms in the order of the SMILES, hydrogens last

CO/C(Cc1ccc(C)cc1)=N/CCC#N

{"atoms": ["C", "O", "C", "C", "C", "C", "C", "C", "C", "C", "C", "N", "C", "C", "C", "N", "H", "H", "H", "H", "H", "H", "H", "H", "H", "H", "H", "H", "H", "H", "H", "H"],
 "positions": [[0.234, -0.624, 3.92], [0.139, 0.387, 2.918], [0.702, 0.088, 1.731], [0.53, 1.227, 0.758], [-0.502, 0.942, -0.308], [-1.71, 0.322, 0.005], [-2.663, 0.09, -0.98], [-2.441, 0.469, -2.302], [-3.458, 0.191, -3.372], [-1.232, 1.094, -2.61], [-0.276, 1.324, -1.628], [1.26, -1.038, 1.555], [1.845, -1.341, 0.268], [3.369, -1.397, 0.397], [3.919, -0.07, 0.67], [4.309, 1.001, 0.865], [-0.301, -0.23, 4.777], [1.275, -0.814, 4.17], [-0.217, -1.55, 3.572], [1.491, 1.452, 0.297], [0.238, 2.104, 1.336], [-1.908, 0.02, 1.025], [-3.596, -0.39, -0.715], [-4.444, 0.027, -2.943], [-3.19, -0.702, -3.939], [-3.524, 1.019, -4.076], [-1.036, 1.403, -3.629], [0.655, 1.81, -1.891], [1.501, -2.329, -0.035], [1.57, -0.642, -0.525], [3.642, -2.064, 1.214], [3.817, -1.776, -0.521]]}

Bonds of each atom but hydrogen, with their lengths:
C1: O2 1.427, H17 1.084, H18 1.087, H19 1.087
O2: C1 1.427, C3 1.347
C3: O2 1.347, C4 1.508, N12 1.269
C4: C3 1.508, C5 1.511, H20 1.089, H21 1.090
C5: C4 1.511, C6 1.393, C11 1.393
C6: C5 1.393, C7 1.390, H22 1.082
C7: C6 1.390, C8 1.393, H23 1.082
C8: C7 1.393, C9 1.502, C10 1.395
C9: C8 1.502, H24 1.088, H25 1.091, H26 1.089
C10: C8 1.395, C11 1.390, H27 1.083
C11: C5 1.393, C10 1.390, H28 1.083
N12: C3 1.269, C13 1.446
C13: N12 1.446, C14 1.530, H29 1.089, H30 1.092
C14: C13 1.530, C15 1.462, H31 1.089, H32 1.090
C15: C14 1.462, N16 1.156
N16: C15 1.156

Double bond: C3=N12
Triple bond: C15#N16
Aromatic bonds: C5:C6, C5:C11, C6:C7, C7:C8, C8:C10, C10:C11

C3=N12 E: O2 and C13 on opposite sides

O=P(O)(O)Oc1cccc(-c2ccco2)c1

{"atoms": ["O", "P", "O", "O", "O", "C", "C", "C", "C", "C", "C", "C", "C", "C", "O", "C", "H", "H", "H", "H", "H", "H", "H", "H", "H"],
 "positions": [[1.943, -0.032, 2.73], [0.765, 0.66, 3.236], [1.027, 1.615, 4.46], [-0.408, -0.28, 3.715], [0.014, 1.649, 2.264], [-0.569, 1.198, 1.081], [-1.881, 1.577, 0.842], [-2.477, 1.181, -0.349], [-1.776, 0.417, -1.274], [-0.457, 0.041, -1.016], [0.293, -0.767, -1.964], [1.537, -1.327, -1.933], [1.7, -2.017, -3.173], [0.549, -1.828, -3.863], [-0.32, -1.069, -3.144], [0.157, 0.447, 0.174], [1.967, 1.777, 4.568], [-0.094, -1.174, 3.876], [-2.409, 2.165, 1.578], [-3.498, 1.467, -0.554], [-2.247, 0.107, -2.196], [2.244, -1.261, -1.126], [2.556, -2.577, -3.503], [0.205, -2.147, -4.829], [1.179, 0.181, 0.4]]}

Bonds of each atom but hydrogen, with their lengths:
O1: P2 1.457
P2: O1 1.457, O3 1.574, O4 1.578, O5 1.577
O3: P2 1.574, H17 0.960
O4: P2 1.578, H18 0.961
O5: P2 1.577, C6 1.394
C6: O5 1.394, C7 1.386, C16 1.383
C7: C6 1.386, C8 1.389, H19 1.080
C8: C7 1.389, C9 1.390, H20 1.080
C9: C8 1.390, C10 1.396, H21 1.081
C10: C9 1.396, C11 1.454, C16 1.399
C11: C10 1.454, C12 1.365, O15 1.364
C12: C11 1.365, C13 1.428, H22 1.075
C13: C12 1.428, C14 1.355, H23 1.075
C14: C13 1.355, O15 1.359, H24 1.074
O15: C11 1.364, C14 1.359
C16: C6 1.383, C10 1.399, H25 1.080

Double bond: O1=P2
Aromatic bonds: C6:C7, C6:C16, C7:C8, C8:C9, C9:C10, C10:C16, C11:C12, C11:O15, C12:C13, C13:C14, C14:O15